Bonds broken and formed (computed, gas phase, 298.15 K, bond dissociation enthalpies in kcal/mol, ±0.5 kcal/mol)

C#CCC(=O)C=CCC(N)=O + methane (C) → methylamine (CN) + C#CCC(=O)C=CCC=O: ΔH 31.7 kcal/mol
  broken: N-C in C#CCC(=O)C=CCC(N)=O 100.7, C-H in methane (C) 104.7
  formed: N-C in methylamine (CN) 84.2, C-H in C#CCC(=O)C=CCC=O 89.5